Calculated isomers (gas phase, 298.15 K)

**C14H14ClF3 (±0.3 kcal/mol)**

isomer: ΔH relative to the lowest isomer listed (kcal/mol)
FC(F)(F)c1ccc([C@H]2CCC=C[C@@H]2CCl)cc1: 0.0
FC(F)(F)c1ccc([C@H]2CCC=C[C@H]2CCl)cc1: 2.3

**C2H2N2O2 (±0.3 kcal/mol)**

Oc1nnco1: 0.0
Oc1ncon1: 6.6

**C16H26N2O3 (±0.9 kcal/mol)**

CCO[C@]1(OC)C[C@H](CCc2ccccn2)CCNCO1: 0.0
O=C([C@H]1CCNC1)[C@H]1COC[C@H]2[C@H]3CCCN[C@H]3CO[C@@H]21: 1.6
CCOc1oc(/N=C\[C@H](C)[C@@H]2CCCCN2)c(C)c1OC: 26.1

**C11H12N2O2 (±0.2 kcal/mol)**

C=CO[C@H](/C=C\C(N)=O)c1ccncc1: 0.0
C=CO[C@H](/C=C/C(N)=O)c1ccncc1: 0.1